Bond dissociation enthalpies of COC(=O)c1cccc(C(=O)NCC(=O)O)c1 (calculated, isolated molecules, 298.15 K, ±3 kJ/mol):

bond	radicals formed	bond dissociation enthalpy (kJ/mol)
C-H	COC(=O)c1[c]ccc(C(=O)NCC(=O)O)c1 + hydrogen atom, [H]	475.3
C-H	COC(=O)c1[c]c(C(=O)NCC(=O)O)ccc1 + hydrogen atom, [H]	472.8
C-H	COC(=O)c1c[c]cc(C(=O)NCC(=O)O)c1 + hydrogen atom, [H]	472.1
C-H	COC(=O)c1cc[c]c(C(=O)NCC(=O)O)c1 + hydrogen atom, [H]	465.6
O-H	COC(=O)c1cccc(C(=O)NCC([O])=O)c1 + hydrogen atom, [H]	465.0
C-O	COC(=O)c1cccc(C(=O)NC[C]=O)c1 + hydroxyl radical, [OH]	460.4
N-H	COC(=O)c1cccc(C(=O)[N]CC(=O)O)c1 + hydrogen atom, [H]	456.2
C-C	CO[C]=O + O=C(O)CNC(=O)c1c[c]ccc1	449.8
C-C	COC(=O)c1c[c]ccc1 + O=[C]NCC(=O)O	427.0
C-O	methoxy radical, C[O] + O=[C]c1cccc(C(=O)NCC(=O)O)c1	421.1
C-H	[CH2]OC(=O)c1cccc(C(=O)NCC(=O)O)c1 + hydrogen atom, [H]	414.3
C-N	COC(=O)c1cccc([C]=O)c1 + [NH]CC(=O)O	405.4
C-N	COC(=O)c1cccc(C([NH])=O)c1 + [CH2]C(=O)O	379.8
C-O	methyl radical, [CH3] + [O]C(=O)c1cccc(C(=O)NCC(=O)O)c1	367.4
C-C	[CH2]NC(=O)c1cccc(C(=O)OC)c1 + O=[C]O	356.9
C-H	COC(=O)c1cccc(C(=O)N[CH]C(=O)O)c1 + hydrogen atom, [H]	349.2